Effects of one substituent, computed (isolated molecules, 298.15 K, ±0.5 kcal/mol)

**Bond dissociation enthalpy**

substituent	molecule	product	bond dissociation enthalpy (kcal/mol)
propynyl	CC#CC(C)(O)OC	CC#C[C](C)OC + [OH]	85.8
cyano	COC(C)(O)C#N	CO[C](C)C#N + [OH]	86.5
2-furyl	COC(C)(O)c1ccco1	CO[C](C)c1ccco1 + [OH]	87.9
4-pyridyl	COC(C)(O)c1ccncc1	CO[C](C)c1ccncc1 + [OH]	89.3
silyl	COC(C)(O)[SiH3]	CO[C](C)[SiH3] + [OH]	90.2
4-chlorophenyl	COC(C)(O)c1ccc(Cl)cc1	CO[C](C)c1ccc(Cl)cc1 + [OH]	90.2
4-methylphenyl	COC(C)(O)c1ccc(C)cc1	CO[C](C)c1ccc(C)cc1 + [OH]	90.8
carbamoyl	COC(C)(O)C(N)=O	CO[C](C)C(N)=O + [OH]	93.1
dimethylphosphino	COC(C)(O)P(C)C	CO[C](C)P(C)C + [OH]	94.4
methyl	COC(C)(C)O	CO[C](C)C + [OH]	100.2
aminomethyl	COC(C)(O)CN	CO[C](C)CN + [OH]	103.8
acetoxy	COC(C)(O)OC(C)=O	CO[C](C)OC(C)=O + [OH]	105.8

substituent	molecule	product	bond dissociation enthalpy (kcal/mol)
acetyl	CC(=O)Oc1ncccc1C(C)=O	CC(=O)Oc1ncc[c]c1C(C)=O + [H]	111.5
isopropyl	CC(=O)Oc1ncccc1C(C)C	CC(=O)Oc1ncc[c]c1C(C)C + [H]	111.9
vinyl	C=Cc1cccnc1OC(C)=O	C=Cc1[c]ccnc1OC(C)=O + [H]	112.3
cyclopropyl	CC(=O)Oc1ncccc1C1CC1	CC(=O)Oc1ncc[c]c1C1CC1 + [H]	112.4
ethyl	CCc1cccnc1OC(C)=O	CCc1[c]ccnc1OC(C)=O + [H]	112.5
H	CC(=O)Oc1ccccn1	CC(=O)Oc1c[c]ccn1 + [H]	112.6
methyl	CC(=O)Oc1ncccc1C	CC(=O)Oc1ncc[c]c1C + [H]	112.6
mercapto	CC(=O)Oc1ncccc1S	CC(=O)Oc1ncc[c]c1S + [H]	113.1
acetamido	CC(=O)Nc1cccnc1OC(C)=O	CC(=O)Nc1[c]ccnc1OC(C)=O + [H]	113.5
carboxy	CC(=O)Oc1ncccc1C(=O)O	CC(=O)Oc1ncc[c]c1C(=O)O + [H]	113.6
bromo	CC(=O)Oc1ncccc1Br	CC(=O)Oc1ncc[c]c1Br + [H]	113.9
trifluoromethyl	CC(=O)Oc1ncccc1C(F)(F)F	CC(=O)Oc1ncc[c]c1C(F)(F)F + [H]	114.2

**Proton affinity**

substituent	molecule	product	proton affinity (kcal/mol)
cyano	COc1nc(C#N)cs1	COc1[nH+]c(C#N)cs1	206.1
trifluoromethyl	COc1nc(C(F)(F)F)cs1	COc1[nH+]c(C(F)(F)F)cs1	208.4
methylsulfonyl	COc1nc(S(C)(=O)=O)cs1	COc1[nH+]c(S(C)(=O)=O)cs1	211.4
chloro	COc1nc(Cl)cs1	COc1[nH+]c(Cl)cs1	213.5
ethynyl	C#Cc1csc(OC)n1	C#Cc1csc(OC)[nH+]1	218.5
acetyl	COc1nc(C(C)=O)cs1	COc1[nH+]c(C(C)=O)cs1	218.9
vinyl	C=Cc1csc(OC)n1	C=Cc1csc(OC)[nH+]1	220.6
methoxycarbonyl	COC(=O)c1csc(OC)n1	COC(=O)c1csc(OC)[nH+]1	220.7
acetamido	COc1nc(NC(C)=O)cs1	COc1[nH+]c(NC(C)=O)cs1	223.3
isopropyl	COc1nc(C(C)C)cs1	COc1[nH+]c(C(C)C)cs1	224.0
cyclopropyl	COc1nc(C2CC2)cs1	COc1[nH+]c(C2CC2)cs1	224.7
benzyl	COc1nc(Cc2ccccc2)cs1	COc1[nH+]c(Cc2ccccc2)cs1	225.6